**Calculated reaction energies (gas phase, 298.15 K, ±1.1 kcal/mol)**

reaction                                                                                              type                                reaction enthalpy (kcal/mol)
NNc1ncc(CO)c(S(N)(=O)=O)c1NC(=O)c1ccccc1 + O -> NNc1ncc(CO)c(S(N)(=O)=O)c1N + O=C(O)c1ccccc1          hydrolysis of the C(=O)-N bond      1.2
NNc1ncc(CO)c(S(N)(=O)=O)c1NC(=O)c1ccccc1 + C -> Cc1ccccc1 + NNc1ncc(CO)c(S(N)(=O)=O)c1NC=O            exchange of groups with methane     10.4
NNc1ncc(CO)c(S(N)(=O)=O)c1NC(=O)c1ccccc1 -> NNc1ncc(C=O)c(S(N)(=O)=O)c1NC(=O)c1ccccc1 + [H][H]        loss of hydrogen from the alcohol   18.4
NNc1ncc(CO)c(S(N)(=O)=O)c1NC(=O)c1ccccc1 + ClCl -> NNc1ncc(CO)c(S(N)(=O)=O)c1NC(=O)c1ccc(Cl)cc1 + Cl  chlorination of the aromatic ring   -28.4
O=C1NC(=O)C(C2CO2)N1 + O -> O=C1NC(=O)C(C(O)CO)N1                                                     opening of the epoxide with water   -24.4
O=C1NC(=O)C(C2CO2)N1 + ClCl -> O=C1NC(=O)C(C2OC2Cl)N1 + Cl                                            chlorination of a saturated carbon  -29.1
O=C1NC(=O)C(C2CO2)N1 + ClCl -> O=C1NC(=O)C(C2(Cl)CO2)N1 + Cl                                          chlorination of a saturated carbon  -30.0